Bonds broken and formed, computed (gas phase, 298.15 K, bond dissociation enthalpies in kJ/mol, ±1.8 kJ/mol)

CNCC(C)C + hydrogen sulfide, S → CC(C)S + dimethylamine, CNC: ΔH 21 kJ/mol
  broken: C-C in CNCC(C)C 335, S-H in hydrogen sulfide, S 380
  formed: C-S in CC(C)S 308, C-H in dimethylamine, CNC 386

CNCC(F)(F)F + methane, C → CNC(C)C(F)(F)F + hydrogen, [H][H]: ΔH 43 kJ/mol
  broken: C-H in CNCC(F)(F)F 381, C-H in methane, C 438
  formed: C-C in CNC(C)C(F)(F)F 341, H-H in hydrogen, [H][H] 435

CNCC=O + bromine, BrBr → O=CBr + CNCBr: ΔH -63 kJ/mol
  broken: C-C in CNCC=O 316, Br-Br in bromine, BrBr 192
  formed: C-Br in O=CBr 283, C-Br in CNCBr 288

CNCN + methane, C → CCNCN + hydrogen, [H][H]: ΔH 46 kJ/mol
  broken: C-H in CNCN 387, C-H in methane, C 438
  formed: C-C in CCNCN 344, H-H in hydrogen, [H][H] 435